Geometry, calculated (isolated molecules, Å, at the energy minimum):

**O=C[C@H]1CCc2c(O[C@H]3CO[C@H]4[C@@H]3O[C@H]4F)ncnc21, C13H13FN2O4**

Rotational constants (GHz): 0.990, 0.155, 0.146

33
O=C[C@H]1CCc2c(O[C@H]3CO[C@H]4[C@@H]3O[C@H]4F)ncnc21
H 2.251 1.261 0.191
H 2.622 2.119 2.370
C -0.770 -0.723 -2.997
O 3.544 -1.356 3.630
H -1.760 -1.476 -1.204
H 1.852 -1.409 4.717
H -0.255 1.190 -4.144
C -1.280 -0.577 -1.579
C -2.003 -0.163 -4.559
C 2.484 -0.896 3.973
O -1.662 1.456 -2.694
H -1.759 -0.247 -5.617
H 0.214 -1.175 -3.069
N -1.425 -0.623 1.075
H 1.674 1.038 4.262
C -0.266 -0.271 0.535
C -1.049 0.641 -3.650
C 2.758 1.040 2.327
O -1.745 -1.360 -3.854
H -2.435 -0.945 2.836
H 3.812 0.817 2.470
C 2.225 0.507 0.976
H -2.304 1.181 -0.771
C 0.829 0.084 1.319
O -0.124 -0.253 -0.797
H 2.807 -0.349 0.628
F -3.310 0.198 -4.467
N -0.516 -0.346 3.270
C 0.626 0.027 2.682
C 1.895 0.386 3.415
C -2.229 0.609 -1.690
C -1.485 -0.647 2.413
H -3.218 0.263 -1.994

**O=C[C@H]1CCc2c(O[C@H]3CO[C@H]4[C@@H]3O[C@@H]4F)ncnc21, C13H13FN2O4**

Rotational constants (GHz): 0.940, 0.152, 0.142

33
O=C[C@H]1CCc2c(O[C@H]3CO[C@H]4[C@@H]3O[C@@H]4F)ncnc21
C -2.941 -3.916 -0.833
H -1.557 -3.174 -2.413
C 2.864 2.183 -1.012
C 2.484 3.024 0.215
C -0.059 0.412 0.531
C 3.500 2.954 1.340
C -2.036 -2.869 -1.490
H 1.842 0.371 -1.749
H 2.872 0.092 -0.352
C -1.279 -2.903 -0.149
O -2.273 -3.799 0.402
H 2.312 4.080 -0.003
O -2.595 -1.590 -1.632
H -0.269 -3.297 -0.089
O -0.250 -0.809 0.013
H 3.943 2.101 -1.117
H -3.566 -1.309 0.193
C 1.213 2.373 0.701
O 4.531 2.333 1.278
C -1.437 -1.506 0.410
F -2.766 -5.165 -1.361
C 1.065 1.128 0.126
H -1.554 -1.487 1.489
H 2.461 2.659 -1.905
C -0.655 2.124 1.897
C 2.188 0.806 -0.813
N 0.379 2.904 1.602
H -1.366 2.508 2.616
H -4.011 -3.729 -0.763
C -2.662 -0.994 -0.335
H -2.672 0.084 -0.457
N -0.925 0.908 1.404
H 3.216 3.503 2.254

**O=C[C@H]1CCc2ccccc2OC1, C11H12O2**

Rotational constants (GHz): 1.864, 0.557, 0.478

25
O=C[C@H]1CCc2ccccc2OC1
H 2.436 -3.240 1.711
O 1.377 0.788 -0.022
C -0.306 2.773 -1.405
C -1.687 0.971 -0.299
H -2.526 1.358 -0.877
H 2.905 -0.836 1.239
C 1.055 -0.528 0.233
H -2.072 0.664 0.676
H -1.941 -0.890 -1.333
O -0.887 2.622 -2.450
H 0.560 3.459 -1.340
C 0.567 1.734 0.668
H -1.171 2.903 0.481
C -0.402 -2.410 0.058
H 0.308 1.348 1.656
H -1.328 -2.849 -0.290
C -0.690 2.106 -0.103
C -0.150 -1.068 -0.223
C 1.713 -2.638 1.179
C 1.982 -1.299 0.920
C -1.115 -0.246 -1.030
H -0.628 0.091 -1.946
H 1.194 2.616 0.797
H 0.293 -4.233 0.948
C 0.514 -3.194 0.752

**O=C[C@H]1CN[C@H](F)O1, C4H6FNO2**

Rotational constants (GHz): 5.336, 1.392, 1.260

14
O=C[C@H]1CN[C@H](F)O1
N -0.752 0.325 -1.051
C 0.391 -0.266 0.821
C -1.030 -0.217 0.281
H -1.472 -1.214 0.255
H 0.555 -1.092 1.512
C 0.793 1.029 1.503
O 0.110 1.561 2.340
O 1.219 -0.450 -0.333
H 0.975 0.175 -2.255
C 0.436 -0.332 -1.460
H -1.652 0.454 0.866
F 0.166 -1.614 -1.948
H 1.763 1.443 1.182
H -1.502 0.197 -1.714

**O=C[C@H]1CN[C@H]2CC[C@H](NC(=O)Nc3nnc4nc[nH]c4n3)[C@H]12, C13H16N8O2**

Rotational constants (GHz): 0.418, 0.188, 0.138

39
O=C[C@H]1CN[C@H]2CC[C@H](NC(=O)Nc3nnc4nc[nH]c4n3)[C@H]12
C 1.528 2.984 -3.904
C -0.601 -2.627 1.009
N -1.765 2.602 0.638
N 0.738 4.018 -3.848
N -0.970 4.543 -2.186
N 1.340 2.058 -2.892
H -0.335 -3.254 3.037
H 3.097 -1.249 0.197
C 0.462 -1.557 1.138
H -2.348 3.336 1.008
N -1.525 4.100 -1.067
H -2.032 -3.294 2.542
O 2.608 -0.080 -1.357
C 0.961 -1.475 -0.305
H -1.086 -1.087 3.883
C -1.240 -1.259 2.821
C 2.318 -0.884 -0.496
H 0.254 -0.944 -0.943
C -0.021 3.786 -2.714
N -0.199 2.085 -1.026
H -0.363 0.686 0.190
N -0.830 0.506 1.069
H -2.237 -0.897 2.585
H 1.879 1.231 -2.668
H -1.421 -2.217 0.399
N 0.124 -3.682 0.321
C -1.124 2.921 -0.537
C 0.982 -2.994 -0.675
H 0.637 -3.128 -1.701
O -1.921 1.675 2.699
C 0.352 2.569 -2.119
C -0.210 -0.457 1.962
H 2.277 2.826 -4.662
H 1.259 -1.996 1.748
C -1.505 1.576 1.562
H 2.000 -3.389 -0.615
C -1.094 -2.752 2.434
H 0.504 0.056 2.609
H -0.493 -4.336 -0.138